Relaxed molecules, calculated positions (Å). Atoms in the order of the SMILES, hydrogens last

18
C6H10O2
C 1.747 -0.656 -1.481
C 1.608 0.346 -0.614
C 1.570 0.158 0.870
C 0.259 0.612 1.490
O -0.827 -0.180 0.989
C -1.538 0.349 -0.026
C -2.568 -0.625 -0.512
O -1.363 1.455 -0.469
H 1.855 -1.678 -1.141
H 1.762 -0.480 -2.547
H 1.486 1.358 -0.981
H 2.369 0.738 1.342
H 1.739 -0.892 1.113
H 0.062 1.660 1.281
H 0.267 0.446 2.564
H -3.202 -0.937 0.315
H -3.163 -0.163 -1.291
H -2.067 -1.511 -0.899

SMILES: C=CCCOC(C)=O

---

26
C6H16BNO2
C -0.034 -1.695 -1.007
C 0.743 -1.333 0.253
C 2.021 -2.160 0.342
C 1.092 0.155 0.322
C -0.097 1.134 0.289
C -1.107 0.835 1.405
N -2.080 1.885 1.682
B -0.752 1.303 -1.141
O -0.024 1.548 -2.274
O -2.108 1.251 -1.285
H -1.006 -1.202 -1.049
H -0.214 -2.769 -1.049
H 0.528 -1.415 -1.901
H 0.122 -1.579 1.118
H 2.672 -1.945 -0.508
H 1.801 -3.227 0.332
H 2.575 -1.936 1.253
H 1.791 0.375 -0.495
H 1.655 0.325 1.245
H 0.327 2.125 0.516
H -0.562 0.630 2.330
H -1.666 -0.071 1.167
H -1.606 2.746 1.921
H -2.624 2.068 0.849
H 0.921 1.566 -2.118
H -2.369 1.388 -2.199

SMILES: CC(C)C[C@H](CN)B(O)O